## Conformers, computed (gas phase, atoms numbered as in the SMILES, hydrogens last, ±0.4 kJ/mol)

### C=C/C=C(\C(=O)Cc1ccccc1)C1CCC1

conformer: shape | ΔE (kJ/mol)
- 1: C1-C2-C3-C4 -178°; C3-C4-C5-O6 -38°; C4-C5-C7-C8 -61°; C5-C7-C8-C9 -48°; C3-C4-C14-C15 17° | 0.0
- 2: C1-C2-C3-C4 -177°; C3-C4-C5-O6 -128°; C4-C5-C7-C8 70°; C5-C7-C8-C9 75°; C3-C4-C14-C15 -15° | 0.3
- 3: C1-C2-C3-C4 178°; C3-C4-C5-O6 121°; C4-C5-C7-C8 -76°; C5-C7-C8-C9 -82°; C3-C4-C14-C15 145° | 2.8
- 4: C1-C2-C3-C4 -180°; C3-C4-C5-O6 -120°; C4-C5-C7-C8 79°; C5-C7-C8-C9 82°; C3-C4-C14-C15 -144° | 3.0
- 5: C1-C2-C3-C4 179°; C3-C4-C5-O6 -45°; C4-C5-C7-C8 -80°; C5-C7-C8-C9 -55°; C3-C4-C14-C15 -92° | 6.4

### C[C@H](CN(C)C)[C@]1(C)CCCC[C@H]1B(O)O

- 1: C1-C2-C3-N4 134°; C2-C3-N4-C5 164°; C1-C2-C7-C8 59°; C12-C13-B14-O15 -129°; C13-B14-O15-H41 -180°; C2 on C7 axial; C8 on C7 equatorial; B14 on C13 axial | 0.0
- 2: C1-C2-C3-N4 176°; C2-C3-N4-C5 165°; C1-C2-C7-C8 77°; C12-C13-B14-O15 -149°; C13-B14-O15-H41 -3°; hydrogen bond O15-H···N4 1.91 Å | 5.4
- 3: C1-C2-C3-N4 -80°; C2-C3-N4-C5 -168°; C1-C2-C7-C8 -179°; C12-C13-B14-O15 -131°; C13-B14-O15-H41 179°; C2 on C7 equatorial; C8 on C7 axial; B14 on C13 equatorial | 14.7
- 4: C1-C2-C3-N4 49°; C2-C3-N4-C5 -173°; C1-C2-C7-C8 47°; C12-C13-B14-O15 77°; C13-B14-O15-H41 -174° | 24.5
- 5: C1-C2-C3-N4 62°; C2-C3-N4-C5 72°; C1-C2-C7-C8 -47°; C12-C13-B14-O15 -119°; C13-B14-O15-H41 179°; C2 on C7 axial; C8 on C7 equatorial; B14 on C13 axial | 26.7

### C[C@H](CN(C)C)[C@]1(C)CCCC[C@@H]1B(O)O

- 1: C1-C2-C3-N4 70°; C2-C3-N4-C5 -162°; C1-C2-C7-C8 75°; C12-C13-B14-O15 160°; C13-B14-O15-H41 -177°; C2 on C7 axial; C8 on C7 equatorial; B14 on C13 equatorial | 0.0
- 2: C1-C2-C3-N4 71°; C2-C3-N4-C5 -158°; C1-C2-C7-C8 75°; C12-C13-B14-O15 159°; C13-B14-O15-H41 3°; C2 on C7 axial; C8 on C7 equatorial; B14 on C13 equatorial | 0.4
- 3: C1-C2-C3-N4 68°; C2-C3-N4-C5 -163°; C1-C2-C7-C8 70°; C12-C13-B14-O15 -78°; C13-B14-O15-H41 177°; C2 on C7 equatorial; C8 on C7 axial; B14 on C13 axial | 1.6
- 4: C1-C2-C3-N4 71°; C2-C3-N4-C5 81°; C1-C2-C7-C8 -57°; C12-C13-B14-O15 -64°; C13-B14-O15-H41 177°; C2 on C7 equatorial; C8 on C7 axial; B14 on C13 axial | 11.5
- 5: C1-C2-C3-N4 -67°; C2-C3-N4-C5 95°; C1-C2-C7-C8 -69°; C12-C13-B14-O15 -42°; C13-B14-O15-H41 168°; C2 on C7 equatorial; C8 on C7 axial; B14 on C13 axial | 24.6

### C[C@H](CN(C)C)[C@@]1(C)CCCC[C@@H]1B(O)O

- 1: C1-C2-C3-N4 161°; C2-C3-N4-C5 156°; C1-C2-C7-C8 -83°; C12-C13-B14-O15 49°; C13-B14-O15-H41 9°; C2 on C7 equatorial; C8 on C7 axial; B14 on C13 equatorial | 0.0
- 2: C1-C2-C3-N4 47°; C2-C3-N4-C5 -171°; C1-C2-C7-C8 172°; C12-C13-B14-O15 117°; C13-B14-O15-H41 4°; C2 on C7 equatorial; C8 on C7 axial; B14 on C13 equatorial | 18.8
- 3: C1-C2-C3-N4 69°; C2-C3-N4-C5 -162°; C1-C2-C7-C8 -47°; C12-C13-B14-O15 -50°; C13-B14-O15-H41 -1°; C2 on C7 equatorial; C8 on C7 axial; B14 on C13 equatorial | 21.2
- 4: C1-C2-C3-N4 71°; C2-C3-N4-C5 -160°; C1-C2-C7-C8 74°; C12-C13-B14-O15 -76°; C13-B14-O15-H41 174°; C2 on C7 equatorial; C8 on C7 axial; B14 on C13 equatorial | 29.5
- 5: C1-C2-C3-N4 175°; C2-C3-N4-C5 -70°; C1-C2-C7-C8 81°; C12-C13-B14-O15 95°; C13-B14-O15-H41 -173°; C2 on C7 equatorial; C8 on C7 axial; B14 on C13 equatorial | 34.8